## Geometry and vibrations, calculated (isolated molecules, Å, at the energy minimum)

### NC(=O)c1cccc([N+](=O)[O-])c1[N+](=O)[O-], C7H5N3O5

20
C7H5N3O5
N -1.881 -0.950 2.023
C -2.000 -0.923 0.678
O -2.932 -1.418 0.077
C -0.929 -0.187 -0.094
C -1.367 0.530 -1.207
C -0.479 1.247 -1.992
C 0.874 1.246 -1.687
C 1.325 0.513 -0.602
N 2.769 0.510 -0.331
O 3.448 1.326 -0.932
O 3.191 -0.310 0.467
C 0.432 -0.202 0.191
N 0.893 -0.995 1.341
O 1.046 -2.184 1.166
O 1.016 -0.392 2.399
H -2.591 -1.438 2.537
H -1.151 -0.473 2.520
H -2.422 0.501 -1.436
H -0.836 1.805 -2.845
H 1.596 1.791 -2.275

Frequencies (harmonic, cm-1): 24, 60, 74, 123, 157, 173, 182, 198, 280, 295, 351, 364, 383, 403, 436, 526, 551, 592, 603, 637, 713, 716, 748, 767, 779, 801, 845, 863, 920, 966, 1016, 1086, 1113, 1145, 1178, 1194, 1241, 1330, 1377, 1392, 1408, 1476, 1501, 1604, 1608, 1624, 1647, 1660, 1761, 3209, 3222, 3237, 3587, 3723
Zero-point energy: 3.587 eV
Entropy at 298.15 K (vibrations below 60 cm^-1 counted as 60): 469.6 J/(mol K)
Rotational constants (GHz): 0.997, 0.553, 0.386

### FC(F)(F)n1nnnc1CSc1cccc(Cl)c1Cl, C9H5Cl2F3N4S

24
C9H5Cl2F3N4S
F -0.618 3.615 -0.262
C -0.563 3.079 0.947
F -1.139 3.889 1.808
F 0.707 2.935 1.290
N -1.239 1.817 0.934
N -1.633 1.267 2.111
N -2.125 0.123 1.821
N -2.062 -0.120 0.480
C -1.505 0.935 -0.064
C -1.169 1.053 -1.501
S 0.628 0.943 -1.777
C 0.964 -0.568 -0.925
C 1.679 -0.504 0.270
C 1.977 -1.661 0.978
C 1.552 -2.892 0.504
C 0.842 -2.970 -0.690
Cl 0.340 -4.515 -1.253
C 0.551 -1.815 -1.416
Cl -0.310 -1.931 -2.897
H -1.680 0.251 -2.028
H -1.470 2.011 -1.916
H 1.989 0.463 0.637
H 2.526 -1.602 1.905
H 1.758 -3.802 1.047

Frequencies (harmonic, cm-1): 16, 30, 33, 48, 69, 88, 122, 143, 206, 216, 218, 230, 267, 325, 329, 360, 398, 400, 440, 463, 489, 511, 518, 548, 592, 600, 673, 720, 722, 748, 754, 761, 787, 796, 803, 912, 931, 994, 996, 1064, 1096, 1104, 1108, 1131, 1171, 1174, 1182, 1225, 1256, 1264, 1283, 1290, 1331, 1362, 1434, 1462, 1470, 1473, 1562, 1603, 1609, 3095, 3158, 3198, 3210, 3221
Zero-point energy: 3.893 eV
Entropy at 298.15 K (vibrations below 60 cm^-1 counted as 60): 554.6 J/(mol K)
Rotational constants (GHz): 0.587, 0.183, 0.173

### C[S@](=O)[C@H](Br)CC(C)(C)C, C7H15BrOS

25
C7H15BrOS
C 0.794 -3.677 -0.599
S 1.701 -2.127 -0.603
O 2.204 -1.952 0.780
C 0.251 -1.014 -0.716
Br -0.507 -1.224 -2.495
C 0.691 0.412 -0.426
C -0.346 1.311 0.267
C -0.641 0.787 1.671
C 0.278 2.701 0.383
C -1.644 1.413 -0.529
H 0.094 -3.659 0.234
H 1.538 -4.453 -0.442
H 0.287 -3.822 -1.549
H -0.492 -1.385 -0.013
H 1.559 0.345 0.238
H 1.026 0.873 -1.357
H -1.329 1.460 2.184
H 0.274 0.716 2.260
H -1.105 -0.200 1.653
H 1.223 2.659 0.927
H -0.391 3.375 0.919
H 0.471 3.127 -0.602
H -2.319 2.120 -0.045
H -1.460 1.760 -1.546
H -2.159 0.453 -0.593

Frequencies (harmonic, cm-1): 29, 55, 69, 139, 151, 197, 208, 233, 247, 261, 280, 301, 321, 342, 357, 375, 407, 460, 484, 642, 694, 745, 785, 898, 927, 952, 953, 956, 962, 977, 1042, 1060, 1091, 1103, 1139, 1194, 1242, 1266, 1290, 1331, 1346, 1389, 1404, 1408, 1435, 1457, 1470, 1473, 1486, 1490, 1491, 1514, 1515, 1522, 3025, 3027, 3028, 3033, 3048, 3083, 3100, 3102, 3104, 3106, 3109, 3110, 3113, 3153, 3170
Zero-point energy: 5.757 eV
Entropy at 298.15 K (vibrations below 60 cm^-1 counted as 60): 479.2 J/(mol K)
Rotational constants (GHz): 0.935, 0.621, 0.424

### C[S@](=O)[C@@H](Br)CC(C)(C)C, C7H15BrOS

25
C7H15BrOS
C 1.956 -0.341 2.816
S 0.331 -1.091 2.668
O 0.529 -2.361 1.930
C -0.391 0.049 1.430
Br -0.639 1.776 2.289
C 0.389 0.105 0.129
C -0.458 0.190 -1.152
C -1.390 1.399 -1.139
C 0.516 0.319 -2.322
C -1.272 -1.090 -1.327
H 2.441 -0.334 1.843
H 1.867 0.661 3.229
H 2.507 -0.983 3.499
H -1.395 -0.347 1.296
H 1.090 0.941 0.167
H 0.972 -0.820 0.072
H -0.832 2.328 -1.012
H -2.124 1.338 -0.336
H -1.934 1.456 -2.083
H -0.025 0.343 -3.269
H 1.100 1.238 -2.244
H 1.207 -0.524 -2.348
H -1.812 -1.064 -2.275
H -0.624 -1.967 -1.325
H -2.010 -1.220 -0.536

Frequencies (harmonic, cm-1): 37, 62, 86, 137, 159, 196, 204, 213, 237, 265, 278, 296, 330, 340, 363, 397, 417, 463, 489, 648, 678, 744, 778, 908, 928, 950, 952, 954, 963, 973, 1043, 1062, 1092, 1109, 1154, 1212, 1240, 1272, 1290, 1330, 1344, 1385, 1405, 1410, 1435, 1459, 1465, 1475, 1486, 1490, 1491, 1514, 1516, 1522, 3017, 3024, 3028, 3032, 3055, 3080, 3101, 3102, 3104, 3108, 3108, 3112, 3117, 3160, 3169
Zero-point energy: 5.763 eV
Entropy at 298.15 K (vibrations below 60 cm^-1 counted as 60): 477.0 J/(mol K)
Rotational constants (GHz): 0.892, 0.640, 0.438